## Conformers, computed (isolated molecules, atoms numbered as in the SMILES, hydrogens last, ±0.1 kcal/mol)

### c1nc(CS[C@@]23CC[C@H]4C[C@]42CCCN3)co1

| conformer | shape | energy above the lowest (kcal/mol) |
| --- | --- | --- |
| 1 | N2-C3-C4-S5 81°; C3-C4-S5-C6 99°; C4-S5-C6-C7 71°; S5 on C6 axial; C7 on C6 equatorial; C10 on C11 equatorial; C9 on C11 axial | 0.00 |
| 2 | N2-C3-C4-S5 162°; C3-C4-S5-C6 152°; C4-S5-C6-C7 65°; S5 on C6 axial; C7 on C6 equatorial; C10 on C11 equatorial; C9 on C11 axial | 0.24 |
| 3 | N2-C3-C4-S5 -75°; C3-C4-S5-C6 145°; C4-S5-C6-C7 71°; S5 on C6 axial; C7 on C6 equatorial; C10 on C11 equatorial; C9 on C11 axial | 0.45 |
| 4 | N2-C3-C4-S5 -118°; C3-C4-S5-C6 64°; C4-S5-C6-C7 54°; S5 on C6 axial; C7 on C6 equatorial; C10 on C11 equatorial; C9 on C11 axial | 1.48 |
| 5 | N2-C3-C4-S5 151°; C3-C4-S5-C6 -83°; C4-S5-C6-C7 -71°; S5 on C6 axial; C7 on C6 equatorial; C10 on C11 equatorial; C9 on C11 axial | 1.90 |

### c1nc(CS[C@@H]2CCCCN2)co1

| conformer | shape | energy above the lowest (kcal/mol) |
| --- | --- | --- |
| 1 | N2-C3-C4-S5 76°; C3-C4-S5-C6 60°; C4-S5-C6-C7 -178°; S5 on C6 equatorial | 0.00 |
| 2 | N2-C3-C4-S5 -69°; C3-C4-S5-C6 82°; C4-S5-C6-C7 -173°; S5 on C6 equatorial | 0.39 |
| 3 | N2-C3-C4-S5 -90°; C3-C4-S5-C6 52°; C4-S5-C6-C7 178°; S5 on C6 equatorial | 1.03 |
| 4 | N2-C3-C4-S5 -69°; C3-C4-S5-C6 82°; C4-S5-C6-C7 -176°; S5 on C6 axial | 1.41 |
| 5 | N2-C3-C4-S5 -78°; C3-C4-S5-C6 -180°; C4-S5-C6-C7 -171°; S5 on C6 equatorial | 2.11 |

### c1nc(CSc2nnn[nH]2)ns1

| conformer | shape | energy above the lowest (kcal/mol) |
| --- | --- | --- |
| 1 | N2-C3-C4-S5 -73°; C3-C4-S5-C6 87°; C4-S5-C6-N7 145°; hydrogen bond N10-H···N2 1.97 Å | 0.00 |
| 2 | N2-C3-C4-S5 90°; C3-C4-S5-C6 82°; C4-S5-C6-N7 154°; hydrogen bond N10-H···N11 2.00 Å | 0.85 |
| 3 | N2-C3-C4-S5 -78°; C3-C4-S5-C6 176°; C4-S5-C6-N7 -4° | 3.77 |
| 4 | N2-C3-C4-S5 79°; C3-C4-S5-C6 78°; C4-S5-C6-N7 44° | 3.82 |

### c1nc(/N=N/[C@@H]2C[C@@H](O[C@@H]3CNc4[nH]nnc43)C[C@H]3CC[C@H]32)c[nH]1

| conformer | shape | energy above the lowest (kcal/mol) |
| --- | --- | --- |
| 1 | N2-C3-N4-N5 -167°; N4-N5-C6-C7 -77°; C7-C8-O9-C10 -73°; C8-O9-C10-C11 91°; hydrogen bond N14-H···N2 2.16 Å | 0.00 |
| 2 | N2-C3-N4-N5 180°; N4-N5-C6-C7 -127°; C7-C8-O9-C10 -170°; C8-O9-C10-C11 171° | 3.82 |
| 3 | N2-C3-N4-N5 14°; N4-N5-C6-C7 -109°; C7-C8-O9-C10 -77°; C8-O9-C10-C11 -163° | 4.84 |
| 4 | N2-C3-N4-N5 5°; N4-N5-C6-C7 -111°; C7-C8-O9-C10 -168°; C8-O9-C10-C11 175° | 5.06 |
| 5 | N2-C3-N4-N5 -178°; N4-N5-C6-C7 -124°; C7-C8-O9-C10 -68°; C8-O9-C10-C11 -150° | 5.60 |

### c1nc(/N=N/[C@@H]2C[C@@H](O[C@H]3CNc4[nH]nnc43)C[C@@H]3CC[C@H]32)c[nH]1

| conformer | shape | energy above the lowest (kcal/mol) |
| --- | --- | --- |
| 1 | N2-C3-N4-N5 -8°; N4-N5-C6-C7 -133°; C7-C8-O9-C10 -96°; C8-O9-C10-C11 -58°; hydrogen bond N14-H···N2 1.94 Å | 0.00 |
| 2 | N2-C3-N4-N5 177°; N4-N5-C6-C7 25°; C7-C8-O9-C10 -97°; C8-O9-C10-C11 -58°; hydrogen bond N14-H···N2 1.96 Å | 0.58 |
| 3 | N2-C3-N4-N5 -176°; N4-N5-C6-C7 -119°; C7-C8-O9-C10 -169°; C8-O9-C10-C11 153°; N5 on C6 equatorial; O9 on C8 axial; C20 on C19 equatorial; C21 on C22 equatorial | 1.63 |
| 4 | N2-C3-N4-N5 1°; N4-N5-C6-C7 -121°; C7-C8-O9-C10 -170°; C8-O9-C10-C11 152°; N5 on C6 equatorial; O9 on C8 axial; C20 on C19 equatorial; C21 on C22 equatorial | 2.29 |

### c1nc(/N=N/[C@@H]2C[C@@H]3CCN[C@]34CCCC[C@@H]4CS2)no1

| conformer | shape | energy above the lowest (kcal/mol) |
| --- | --- | --- |
| 1 | N2-C3-N4-N5 0°; N4-N5-C6-C7 -118°; N11 on C12 axial; C8 on C12 equatorial; C18 on C17 axial | 0.00 |
| 2 | N2-C3-N4-N5 142°; N4-N5-C6-C7 -115°; N11 on C12 axial; C8 on C12 equatorial; C18 on C17 axial | 1.03 |
| 3 | N2-C3-N4-N5 142°; N4-N5-C6-C7 -114°; N11 on C12 axial; C8 on C12 equatorial; C18 on C17 axial | 1.11 |
| 4 | N2-C3-N4-N5 -3°; N4-N5-C6-C7 82°; N11 on C12 axial; C8 on C12 equatorial; C18 on C17 axial | 1.92 |